**Molecules in contact (calculated, isolated molecules, best geometry found, against the relaxed molecules far apart, ±0.4 kJ/mol)**

pair: interaction energy (kJ/mol), closest contact
S/C=N/CCl with CCO (ethanol): -41, N···H 1.97 Å
C[SiH2]C(F)(F)F with CC(C)=O (acetone): -21, H···O 2.54 Å
S=CC[C@@H]1CO1 with c1cnc[nH]1: -27, O···H 1.97 Å
OC=O with ClC(Cl)Cl (chloroform): -25, O···H 2.15 Å
N[C@@H]1C[C@@H]1Cl with COC=O (methyl formate): -20, H···O 2.37 Å
CC=O (acetaldehyde) with Fc1ccccc1 (fluorobenzene): -14, O···H 2.42 Å
C=C(C)C(Cl)Cl with ClC(Cl)Cl (chloroform): -19, Cl···H 2.70 Å
N/C=N/N with Cc1ccccc1 (toluene): -24, N···H 2.65 Å

18
S/C=N/CCl and CCO, interaction energy -41 kJ/mol
S -1.1564 -1.3028 2.4292
C -0.9451 -1.9566 0.8371
N -0.8541 -1.2569 -0.2253
C -0.6737 -1.9906 -1.4477
Cl 0.9418 -1.6400 -2.1283
H -1.1112 -0.0087 2.0314
H -0.8960 -3.0483 0.8232
H -1.3934 -1.6567 -2.1877
H -0.7299 -3.0719 -1.3180
C 1.2746 2.1364 -0.5375
C 0.7103 1.6871 0.7936
O -0.6886 1.4379 0.7246
H 2.3379 2.3587 -0.4452
H 0.7595 3.0301 -0.8850
H 1.1564 1.3529 -1.2856
H 0.8411 2.4608 1.5482
H 1.2350 0.7908 1.1414
H -0.8081 0.6777 0.1316

21
C[SiH2]C(F)(F)F and CC(C)=O, interaction energy -21 kJ/mol
C -2.2771 0.9835 -0.6227
Si -0.6311 0.6900 -1.4172
C -0.8147 1.2915 -3.2396
F 0.3190 1.1588 -3.9583
F -1.7683 0.6055 -3.9077
F -1.1636 2.5943 -3.3213
H -3.0559 0.4555 -1.1722
H -2.2706 0.6304 0.4053
H -2.5158 2.0464 -0.6327
H -0.2467 -0.7223 -1.5532
H 0.4686 1.5084 -0.8838
C 0.7974 -1.8441 2.9174
C 0.8727 -0.8900 1.7567
C 2.2488 -0.5136 1.2783
O -0.1308 -0.4521 1.2316
H -0.2358 -1.9935 3.2128
H 1.2401 -2.7989 2.6319
H 1.3774 -1.4608 3.7567
H 2.8033 -0.0445 2.0912
H 2.1854 0.1663 0.4353
H 2.7979 -1.4108 0.9915

21
S=CC[C@@H]1CO1 and c1cnc[nH]1, interaction energy -27 kJ/mol
S -3.5718 -1.9028 0.3113
C -2.2212 -1.1128 -0.0805
C -0.8473 -1.7084 -0.1205
C -0.2748 -1.6260 -1.5111
C 1.1357 -1.3300 -1.7400
O 0.1342 -0.3190 -1.9492
H -2.2753 -0.0624 -0.3636
H -0.1994 -1.1490 0.5600
H -0.8875 -2.7480 0.2017
H -0.8094 -2.1776 -2.2756
H 1.6199 -1.6723 -2.6436
H 1.7754 -1.1600 -0.8823
C -0.2763 2.0163 1.2182
C 0.5070 2.3852 2.2774
N 1.8319 2.1302 2.0099
C 1.8397 1.6153 0.8023
N 0.5920 1.5270 0.2737
H -1.3367 2.0678 1.0528
H 0.1969 2.8196 3.2108
H 2.7163 1.3001 0.2626
H 0.3508 1.1069 -0.6144